Bond lengths and angles (calculated, isolated molecules, atoms numbered as in the SMILES, hydrogens last)

O=C(O)CC(O)(O)c1ccc([N+](=O)[O-])cc1:

bond: length (Å)
O1=C2: 1.209
C2-O3: 1.337
C2-C4: 1.505
C4-C5: 1.532
C5-O6: 1.392
C5-O7: 1.412
C5-C8: 1.518
C8:C9: 1.393
C9:C10: 1.389
C10:C11: 1.385
C11-N12: 1.469
N12=O13: 1.222
N12-O14: 1.222
C11:C15: 1.386
C15:C16: 1.388
C16:C8: 1.395
O3-H17: 0.967
C4-H18: 1.086
C4-H19: 1.090
O6-H20: 0.970
O7-H21: 0.962
C9-H22: 1.079
C10-H23: 1.078
C15-H24: 1.078
C16-H25: 1.080

angle: value (degrees)
O1-C2-O3: 122.5
O1-C2-C4: 124.8
O3-C2-C4: 112.6
C2-C4-C5: 111.3
C4-C5-O6: 112.1
C4-C5-O7: 104.5
C4-C5-C8: 110.0
O6-C5-O7: 111.2
O6-C5-C8: 107.8
O7-C5-C8: 111.3
C5-C8-C9: 120.7
C5-C8-C16: 119.4
C9-C8-C16: 119.8
C8-C9-C10: 120.3

CN1CC[C@H](Cc2ccccc2)C1:

bond: length (Å)
C1-N2: 1.445
N2-C3: 1.455
C3-C4: 1.529
C4-C5: 1.550
C5-C6: 1.532
C6-C7: 1.504
C7:C8: 1.397
C8:C9: 1.389
C9:C10: 1.392
C10:C11: 1.389
C11:C12: 1.392
C5-C13: 1.531
C13-N2: 1.455
C12:C7: 1.394
C1-H14: 1.102
C1-H15: 1.089
C1-H16: 1.089
C3-H17: 1.089
C3-H18: 1.104
C4-H19: 1.090
C4-H20: 1.088
C5-H21: 1.090
C6-H22: 1.092
C6-H23: 1.093
C8-H24: 1.083
C9-H25: 1.081
C10-H26: 1.081
C11-H27: 1.081
C12-H28: 1.083
C13-H29: 1.090
C13-H30: 1.104

angle: value (degrees)
C1-N2-C3: 113.1
C1-N2-C13: 113.1
C3-N2-C13: 103.3
N2-C3-C4: 103.3
C3-C4-C5: 104.5
C4-C5-C6: 111.2
C4-C5-C13: 103.2
C6-C5-C13: 112.2
C5-C6-C7: 113.3
C6-C7-C8: 120.6
C6-C7-C12: 121.0
C8-C7-C12: 118.4
C7-C8-C9: 120.9
C8-C9-C10: 120.1

C[Si](C)(C)CC(=O)O/N=C/CC#N:

bond: length (Å)
C1-Si2: 1.860
Si2-C3: 1.865
Si2-C4: 1.864
Si2-C5: 1.901
C5-C6: 1.486
C6=O7: 1.194
C6-O8: 1.386
O8-N9: 1.405
N9=C10: 1.271
C10-C11: 1.499
C11-C12: 1.464
C12#N13: 1.156
C1-H14: 1.091
C1-H15: 1.090
C1-H16: 1.091
C3-H17: 1.091
C3-H18: 1.091
C3-H19: 1.091
C4-H20: 1.091
C4-H21: 1.091
C4-H22: 1.091
C5-H23: 1.089
C5-H24: 1.089
C10-H25: 1.086
C11-H26: 1.091
C11-H27: 1.088

angle: value (degrees)
C1-Si2-C3: 111.1
C1-Si2-C4: 110.8
C1-Si2-C5: 108.3
C3-Si2-C4: 110.9
C3-Si2-C5: 107.3
C4-Si2-C5: 108.3
Si2-C5-C6: 110.2
C5-C6-O7: 127.3
C5-C6-O8: 108.9
O7-C6-O8: 123.8
C6-O8-N9: 112.2
O8-N9-C10: 109.2
N9-C10-C11: 117.3
C10-C11-C12: 111.3

CC(=O)OC/C=C/COC(C)=O:

bond: length (Å)
C1-C2: 1.499
C2=O3: 1.205
C2-O4: 1.346
O4-C5: 1.443
C5-C6: 1.492
C6=C7: 1.332
C7-C8: 1.492
C8-O9: 1.443
O9-C10: 1.346
C10-C11: 1.499
C10=O12: 1.205
C1-H13: 1.087
C1-H14: 1.089
C1-H15: 1.084
C5-H16: 1.089
C5-H17: 1.086
C6-H18: 1.084
C7-H19: 1.084
C8-H20: 1.089
C8-H21: 1.086
C11-H22: 1.087
C11-H23: 1.084
C11-H24: 1.089

angle: value (degrees)
C1-C2-O3: 125.5
C1-C2-O4: 111.0
O3-C2-O4: 123.5
C2-O4-C5: 115.2
O4-C5-C6: 111.4
C5-C6-C7: 122.8
C6-C7-C8: 122.8
C7-C8-O9: 111.4
C8-O9-C10: 115.2
O9-C10-C11: 111.0
O9-C10-O12: 123.5
C11-C10-O12: 125.5